Calculated geometry of CN[C@]12COCC[C@@H]1NCc1[nH]ccc12, C11H17N3O (gas phase, Å, at the energy minimum)

32
CN[C@]12COCC[C@@H]1NCc1[nH]ccc12
H -1.322 3.238 0.775
H -1.632 -1.700 -0.339
C -1.755 -0.738 0.174
H -1.163 1.136 1.695
H -1.517 0.599 -2.659
H 2.952 -1.185 -0.542
N 1.730 0.308 -2.729
C -0.429 0.023 0.184
H -1.237 -2.742 1.741
O -2.211 -0.944 1.501
C 0.070 -1.142 2.354
C 1.496 0.124 -1.395
H 0.692 -1.785 0.422
N 1.916 -0.219 0.990
H -2.114 2.132 -0.356
H 0.023 -0.227 2.948
H -1.772 -1.912 3.212
C 2.515 -0.201 -0.346
H -2.534 -0.171 -0.334
C -1.156 2.388 0.115
C 0.141 0.213 -1.187
H 0.510 0.695 -4.442
N -0.565 1.308 0.895
H 3.335 0.518 -0.348
H 0.748 -1.828 2.862
H -0.470 2.694 -0.671
C -1.314 -1.766 2.237
C 0.539 0.519 -3.382
C -0.469 0.467 -2.452
C 0.596 -0.837 0.963
H 2.631 0.295 -3.168
H 1.766 0.742 1.284

Rotational constants (GHz): 1.022, 0.536, 0.451